## Geometry, calculated (gas phase, Å, at the energy minimum)

22
C5H12BNO3
C -0.982 2.312 0.275
C 0.901 -0.711 1.385
H 1.604 -1.325 0.820
O -0.796 -0.963 -1.788
O 0.483 0.333 -3.254
H 1.431 -0.331 2.262
H 2.028 0.217 -0.846
O -0.934 -2.171 0.732
H -0.053 -0.145 -3.890
C 1.023 0.644 -0.816
N -0.479 1.197 1.061
H -0.447 -2.958 0.482
H 0.059 -2.332 2.547
H -0.222 3.088 0.161
H -0.947 -1.238 -0.869
C -0.267 -1.562 1.846
B 0.179 -0.042 -1.977
H 1.130 1.700 -1.068
C 0.432 0.467 0.551
H -1.298 2.002 -0.725
H -1.837 2.747 0.784
H -1.006 -0.930 2.329
SMILES: C/N=C(/CCO)CB(O)O

22
C5H12BNO3
H 0.188 -1.953 -1.217
O -0.183 -1.600 2.051
O 0.374 2.963 -0.447
H 0.482 -3.160 0.854
C -2.387 0.255 0.455
C -0.197 -0.024 -0.413
C 0.481 -2.068 0.886
H 1.938 0.006 -0.528
H 2.610 3.513 -1.133
H -0.421 2.428 -0.229
H -1.299 -1.877 -0.271
C 1.089 0.535 -0.969
O 2.565 2.558 -1.213
H 1.519 -1.725 0.870
H 1.135 0.263 -2.031
N -1.132 0.775 -0.075
H -2.219 -0.360 1.338
H -3.021 1.094 0.723
B 1.327 2.100 -0.856
H -2.913 -0.341 -0.293
C -0.269 -1.531 -0.320
H 0.333 -1.850 2.819
SMILES: C/N=C(\CCO)CB(O)O